**Conformers, computed (isolated molecules, atoms numbered as in the SMILES, hydrogens last, from a machine-learned potential, ±0.4 kJ/mol)**

C=C[C@H](O/C=C/OC(C)=O)c1ccc(C#N)cc1

conformer: shape | energy above the lowest (kJ/mol)
1: C1-C2-C3-O4 -1°; C2-C3-O4-C5 166°; C3-O4-C5-C6 2°; C5-C6-O7-C8 177°; C6-O7-C8-C9 179° | 0.0
2: C1-C2-C3-O4 -124°; C2-C3-O4-C5 167°; C3-O4-C5-C6 2°; C5-C6-O7-C8 179°; C6-O7-C8-C9 179° | 0.3
3: C1-C2-C3-O4 -127°; C2-C3-O4-C5 77°; C3-O4-C5-C6 -1°; C5-C6-O7-C8 -180°; C6-O7-C8-C9 179° | 2.1
4: C1-C2-C3-O4 -123°; C2-C3-O4-C5 172°; C3-O4-C5-C6 151°; C5-C6-O7-C8 176°; C6-O7-C8-C9 -178° | 6.4

C=C[C@H](O/C=C/OC(C)=O)c1ccc(OC)cc1

1: C1-C2-C3-O4 134°; C2-C3-O4-C5 163°; C3-O4-C5-C6 3°; C5-C6-O7-C8 177°; C6-O7-C8-C9 178° | 0.0
2: C1-C2-C3-O4 0°; C2-C3-O4-C5 165°; C3-O4-C5-C6 1°; C5-C6-O7-C8 177°; C6-O7-C8-C9 180° | 0.7
3: C1-C2-C3-O4 -124°; C2-C3-O4-C5 166°; C3-O4-C5-C6 3°; C5-C6-O7-C8 173°; C6-O7-C8-C9 178° | 1.6
4: C1-C2-C3-O4 7°; C2-C3-O4-C5 81°; C3-O4-C5-C6 -9°; C5-C6-O7-C8 -179°; C6-O7-C8-C9 -179° | 5.9
5: C1-C2-C3-O4 132°; C2-C3-O4-C5 168°; C3-O4-C5-C6 -157°; C5-C6-O7-C8 178°; C6-O7-C8-C9 180° | 6.5

C=C[C@H](O/C=C/OC(F)(F)F)C(C)=O

1: C1-C2-C3-O4 4°; C2-C3-O4-C5 168°; C3-O4-C5-C6 4°; C5-C6-O7-C8 122°; C6-O7-C8-F9 177° | 0.0
2: C1-C2-C3-O4 -141°; C2-C3-O4-C5 171°; C3-O4-C5-C6 1°; C5-C6-O7-C8 -180°; C6-O7-C8-F9 59° | 6.5
3: C1-C2-C3-O4 2°; C2-C3-O4-C5 164°; C3-O4-C5-C6 152°; C5-C6-O7-C8 -133°; C6-O7-C8-F9 -179° | 6.8
4: C1-C2-C3-O4 -146°; C2-C3-O4-C5 75°; C3-O4-C5-C6 -4°; C5-C6-O7-C8 -120°; C6-O7-C8-F9 -57° | 7.0
5: C1-C2-C3-O4 -140°; C2-C3-O4-C5 171°; C3-O4-C5-C6 1°; C5-C6-O7-C8 1°; C6-O7-C8-F9 -61° | 13.6

C=C[C@H](O/C=C\OC(F)(F)F)C(C)=O

1: C1-C2-C3-O4 4°; C2-C3-O4-C5 166°; C3-O4-C5-C6 157°; C5-C6-O7-C8 -141°; C6-O7-C8-F9 -58° | 0.0
2: C1-C2-C3-O4 6°; C2-C3-O4-C5 78°; C3-O4-C5-C6 -170°; C5-C6-O7-C8 -144°; C6-O7-C8-F9 62° | 0.8
3: C1-C2-C3-O4 9°; C2-C3-O4-C5 77°; C3-O4-C5-C6 0°; C5-C6-O7-C8 -145°; C6-O7-C8-F9 179° | 4.8
4: C1-C2-C3-O4 -131°; C2-C3-O4-C5 176°; C3-O4-C5-C6 -8°; C5-C6-O7-C8 149°; C6-O7-C8-F9 178° | 4.9
5: C1-C2-C3-O4 -132°; C2-C3-O4-C5 67°; C3-O4-C5-C6 180°; C5-C6-O7-C8 170°; C6-O7-C8-F9 -60° | 5.6

C=C[C@H](O/C=C/OC(F)(F)F)C(F)(F)F

1: C1-C2-C3-O4 -136°; C2-C3-O4-C5 75°; C3-O4-C5-C6 0°; C5-C6-O7-C8 124°; C6-O7-C8-F9 -63° | 0.0
2: C1-C2-C3-O4 5°; C2-C3-O4-C5 78°; C3-O4-C5-C6 -166°; C5-C6-O7-C8 -126°; C6-O7-C8-F9 -58° | 3.7
3: C1-C2-C3-O4 -129°; C2-C3-O4-C5 145°; C3-O4-C5-C6 -149°; C5-C6-O7-C8 174°; C6-O7-C8-F9 -60° | 8.4
4: C1-C2-C3-O4 -7°; C2-C3-O4-C5 142°; C3-O4-C5-C6 15°; C5-C6-O7-C8 -178°; C6-O7-C8-F9 -61° | 9.3
5: C1-C2-C3-O4 -122°; C2-C3-O4-C5 71°; C3-O4-C5-C6 142°; C5-C6-O7-C8 2°; C6-O7-C8-F9 -62° | 9.8

C=C[C@H](O/C=C\OC(F)(F)F)C(F)(F)F

1: C1-C2-C3-O4 -133°; C2-C3-O4-C5 69°; C3-O4-C5-C6 20°; C5-C6-O7-C8 -153°; C6-O7-C8-F9 179° | 0.0
2: C1-C2-C3-O4 -3°; C2-C3-O4-C5 150°; C3-O4-C5-C6 179°; C5-C6-O7-C8 180°; C6-O7-C8-F9 60° | 0.6
3: C1-C2-C3-O4 -124°; C2-C3-O4-C5 71°; C3-O4-C5-C6 -176°; C5-C6-O7-C8 -170°; C6-O7-C8-F9 -60° | 1.5
4: C1-C2-C3-O4 -130°; C2-C3-O4-C5 154°; C3-O4-C5-C6 171°; C5-C6-O7-C8 -172°; C6-O7-C8-F9 -61° | 2.4
5: C1-C2-C3-O4 -133°; C2-C3-O4-C5 151°; C3-O4-C5-C6 166°; C5-C6-O7-C8 173°; C6-O7-C8-F9 178° | 2.6